Computed proton affinities (isolated molecules, 298.15 K, from a machine-learned potential, ±0.5 kcal/mol):

**CSc1cscc1O**

ion formed	atom	proton affinity (kcal/mol)
C[SH+]c1cscc1O	S	201.1

**Cc1cscc1C(=O)O**

ion formed	atom	proton affinity (kcal/mol)
Cc1cscc1C(O)=[OH+]	O	200.4

**Cc1cscc1CO**

ion formed	atom	proton affinity (kcal/mol)
Cc1cscc1C[OH2+]	O	191.1

**Cc1cscc1N**

ion formed	atom	proton affinity (kcal/mol)
Cc1cscc1[NH3+]	N	210.4

**Cc1cscc1O**

ion formed	atom	proton affinity (kcal/mol)
Cc1cscc1[OH2+]	O	177.0